Enthalpies of isomers (computed, gas phase, 298.15 K)

**C6H2F3NO (±0.5 kcal/mol)**

isomer	enthalpy above the lowest of these (kcal/mol)
N#Cc1cocc1C(F)(F)F	0.0
C#Cc1coc(C(F)(F)F)n1	32.7
C#Cc1cc(C(F)(F)F)on1	55.7
C#Cc1nc(C(F)(F)F)co1	29.9

**C16H20N4O (±0.3 kcal/mol)**

isomer	enthalpy above the lowest of these (kcal/mol)
C#C[C@@H]1C[C@@](N)(NC(=O)Nc2cccnc2)[C@H]2CCC[C@@H]12	0.0
C#C[C@@H]1C[C@](N)(NC(=O)Nc2cccnc2)[C@@H]2CCC[C@@H]12	8.2
C#C[C@@H]1C[C@@](N)(NC(=O)Nc2cccnc2)[C@@H]2CCC[C@@H]12	8.2
C#C[C@@H]1C[C@@](N)(NC(=O)Nc2cccnc2)[C@H]2CCC[C@H]12	8.6

**C6H8N2O2S (±0.2 kcal/mol)**

isomer	enthalpy above the lowest of these (kcal/mol)
C[S@@](=O)c1cc([C@H]2CO2)[nH]n1	0.1
C[S@@](=O)c1cc([C@@H]2CO2)[nH]n1	0.0

**C13H15NO2 (±0.3 kcal/mol)**

isomer	enthalpy above the lowest of these (kcal/mol)
CC(=O)NC/C=C/c1cccc(C(C)=O)c1	0.0
CC(=O)NC/C=C\c1cccc(C(C)=O)c1	0.1

**C14H22N6O3S (±0.3 kcal/mol)**

isomer	enthalpy above the lowest of these (kcal/mol)
NS(=O)(=O)c1cnnc(NC(=O)[C@@H]2CCCC[C@@H]3CNCC[C@@H]32)n1	4.0
NS(=O)(=O)c1cnnc(NC(=O)[C@@H]2CCCC[C@H]3CNCC[C@@H]32)n1	3.5
NS(=O)(=O)c1cnnc(NC(=O)[C@@H]2CCCC[C@@H]3CNCC[C@H]32)n1	0.0
NS(=O)(=O)c1cnnc(NC(=O)[C@@H]2CCCC[C@H]3CNCC[C@H]32)n1	0.7

**C10H19N3O2S (±0.3 kcal/mol)**

isomer	enthalpy above the lowest of these (kcal/mol)
CC(=O)N[C@@H](O[C@@H]1CSCN1)[C@@H]1CCNC1	2.8
CC(=O)N[C@@H](O[C@H]1CSCN1)[C@@H]1CCNC1	4.0
CC(=O)N[C@@H](O[C@H]1CSCN1)[C@H]1CCNC1	0.0
CC(=O)N[C@@H](O[C@@H]1CSCN1)[C@H]1CCNC1	2.4